## Geometry and vibrations of C[S@@](=O)[C@H](F)Cc1ccc(C#N)cc1, C10H10FNOS (computed, isolated molecules, Å, at the energy minimum)

Harmonic vibrations (cm^-1): 35, 50, 60, 81, 118, 150, 186, 215, 242, 255, 305, 332, 351, 403, 409, 448, 505, 530, 548, 568, 628, 657, 705, 720, 755, 840, 858, 866, 936, 960, 972, 978, 998, 1042, 1066, 1084, 1120, 1131, 1169, 1201, 1220, 1235, 1299, 1312, 1323, 1336, 1351, 1378, 1446, 1454, 1473, 1488, 1549, 1613, 1662, 2281, 3052, 3058, 3063, 3121, 3156, 3176, 3178, 3191, 3210, 3212
Zero-point energy: 113.4 kcal/mol
Entropy at 298.15 K (vibrations below 60 cm^-1 counted as 60): 490.2 J/(mol K)
Rotational constants (GHz): 1.450, 0.297, 0.274

24
C10H10FNOS
C 0.4394 -3.5167 -1.5306
S 0.8027 -1.8539 -0.9703
O 1.7604 -1.2581 -1.9320
C -0.8516 -1.1566 -1.3612
F -1.3238 -1.6402 -2.5612
C -0.7427 0.3526 -1.4497
C -0.3459 0.9661 -0.1340
C 0.9882 1.2761 0.1323
C 1.3557 1.8146 1.3569
C 0.3841 2.0472 2.3309
C 0.7575 2.6071 3.5976
N 1.0560 3.0585 4.6216
C -0.9536 1.7407 2.0758
C -1.3084 1.2034 0.8481
H 0.1969 -3.4889 -2.5886
H 1.3398 -4.0985 -1.3540
H -0.3873 -3.9172 -0.9457
H -1.5237 -1.4880 -0.5657
H -1.7142 0.7283 -1.7704
H -0.0093 0.5842 -2.2216
H 1.7388 1.0792 -0.6213
H 2.3882 2.0549 1.5637
H -1.7000 1.9297 2.8332
H -2.3471 0.9756 0.6463